Relaxed molecules: calculated positions (Å); atoms in no particular order

14
C5H6O2S
C 0.879 0.301 0.126
H -2.836 -1.818 1.721
H 2.206 -0.402 -1.580
C -2.051 -1.115 1.584
H 0.513 0.740 2.159
C 0.379 -0.459 -1.088
H -0.496 1.630 1.027
O 2.031 0.673 0.155
C -0.082 0.646 1.252
S -0.737 0.688 -1.987
H 0.194 1.635 -2.168
C -1.167 -0.311 1.435
O 1.439 -0.931 -1.841
H -0.272 -1.279 -0.794

Bonds of each atom but hydrogen, with their lengths:
C1: C6 1.517, O8 1.211, C9 1.520
C4: H2 1.063, C12 1.204
C6: C1 1.517, S10 1.836, O13 1.383, H14 1.087
O8: C1 1.211
C9: C1 1.520, H5 1.089, H7 1.091, C12 1.458
S10: C6 1.836, H11 1.340
C12: C4 1.204, C9 1.458
O13: H3 0.968, C6 1.383

Double bond: C1=O8
Triple bond: C4#C12

SMILES: C#CCC(=O)[C@H](O)S

Atoms in the order of the SMILES: C4, C12, C9, C1, O8, C6, O13, S10


16
C7H8O
C -2.326 -1.163 1.383
H -0.534 0.064 -1.755
H -0.928 1.045 1.102
H 1.635 -0.185 1.491
C 2.549 0.672 -1.337
H -0.436 1.753 -1.208
H -2.854 -2.104 1.426
C 1.023 0.129 0.657
C -1.258 -1.002 0.602
H -0.905 -1.832 -0.003
H 3.464 0.430 -0.769
C -0.153 0.727 -0.980
C -0.481 0.263 0.487
H -2.699 -0.353 1.996
C 1.296 0.519 -0.603
O 2.608 1.034 -2.492

Bonds of each atom but hydrogen, with their lengths:
C1: H7 1.080, C9 1.333, H14 1.082
C5: H11 1.104, C15 1.460, O16 1.212
C8: H4 1.081, C13 1.519, C15 1.347
C9: C1 1.333, H10 1.086, C13 1.489
C12: H2 1.089, H6 1.088, C13 1.573, C15 1.512
C13: H3 1.091, C8 1.519, C9 1.489, C12 1.573
C15: C5 1.460, C8 1.347, C12 1.512
O16: C5 1.212

Double bonds: C1=C9, C5=O16, C8=C15

SMILES: C=C[C@H]1C=C(C=O)C1

Atoms in the order of the SMILES: C1, C9, C13, C8, C15, C5, O16, C12


29
C9H16S3Si
H -0.244 -2.431 -1.749
C 1.754 -1.261 1.917
C 2.270 0.983 1.581
S 3.503 0.157 0.710
H -3.813 -0.047 -1.945
H 3.357 -2.276 0.802
H 0.382 0.929 -2.092
C -1.941 -0.909 0.604
C -1.089 -1.885 -2.171
C 2.155 2.464 1.563
H 0.835 0.142 -0.568
H -2.124 -0.042 1.240
H -1.129 -1.486 1.051
C -2.913 0.567 -1.896
S -0.289 2.231 -0.194
H -1.938 -2.569 -2.221
H 3.119 2.957 1.692
C 1.411 0.096 2.169
H -2.839 -1.529 0.610
H 1.490 2.789 2.361
C 0.045 0.692 -1.082
H -3.147 1.459 -1.312
C 2.868 -1.376 1.135
H -0.830 -1.599 -3.191
H 0.554 0.412 2.748
H 1.208 -2.108 2.302
Si -1.503 -0.388 -1.134
H -2.669 0.887 -2.910
S 1.521 3.136 -0.020

Bonds of each atom but hydrogen, with their lengths:
C2: C18 1.422, C23 1.366, H26 1.079
C3: S4 1.721, C10 1.486, C18 1.368
S4: C3 1.721, C23 1.713
C8: H12 1.091, H13 1.092, H19 1.091, Si27 1.867
C9: H1 1.091, H16 1.091, H24 1.091, Si27 1.868
C10: C3 1.486, H17 1.090, H20 1.088, S29 1.833
C14: H5 1.091, H22 1.092, Si27 1.866, H28 1.091
S15: C21 1.808, S29 2.031
C18: C2 1.422, C3 1.368, H25 1.081
C21: H7 1.091, H11 1.091, S15 1.808, Si27 1.888
C23: C2 1.366, S4 1.713, H6 1.077
Si27: C8 1.867, C9 1.868, C14 1.866, C21 1.888
S29: C10 1.833, S15 2.031

Aromatic bonds: C2:C18, C2:C23, C3:S4, C3:C18, S4:C23

SMILES: C[Si](C)(C)CSSCc1cccs1

Atoms in the order of the SMILES: C9, Si27, C8, C14, C21, S15, S29, C10, C3, C18, C2, C23, S4


27
C7H13NO5S
H 0.554 -1.520 0.201
H 2.577 1.321 1.987
O 0.294 -0.169 2.706
O -0.944 -1.319 -1.835
H -2.938 -3.016 -1.783
C 1.339 -0.784 0.387
H -1.296 -0.304 0.940
H -2.172 0.941 0.066
H 2.276 -1.188 0.008
C -1.370 0.213 -0.018
H 0.421 3.801 -1.666
N 1.115 0.529 -0.149
C 2.820 0.374 2.457
C 0.816 2.893 -1.227
O -0.329 2.131 -0.846
C -1.725 -0.799 -1.080
O 1.899 -2.063 2.586
H -4.517 -2.185 -1.839
H 1.415 2.338 -1.945
C -3.449 -2.080 -1.986
O -3.032 -1.077 -1.049
H 3.736 -0.048 2.055
H -3.226 -1.761 -3.000
H 1.428 3.120 -0.357
S 1.494 -0.752 2.171
H 2.889 0.482 3.537
C -0.081 0.923 -0.320

Bonds of each atom but hydrogen, with their lengths:
O3: S25 1.437
O4: C16 1.204
C6: H1 1.092, H9 1.088, N12 1.436, S25 1.791
C10: H7 1.091, H8 1.086, C16 1.509, C27 1.502
N12: C6 1.436, C27 1.271
C13: H2 1.085, H22 1.086, S25 1.763, H26 1.088
C14: H11 1.083, O15 1.427, H19 1.087, H24 1.088
O15: C14 1.427, C27 1.341
C16: O4 1.204, C10 1.509, O21 1.337
O17: S25 1.434
C20: H5 1.086, H18 1.083, O21 1.435, H23 1.086
O21: C16 1.337, C20 1.435
S25: O3 1.437, C6 1.791, C13 1.763, O17 1.434
C27: C10 1.502, N12 1.271, O15 1.341

Double bonds: O3=S25, O4=C16, N12=C27, O17=S25

SMILES: COC(=O)C/C(=N\CS(C)(=O)=O)OC

Atoms in the order of the SMILES: C20, O21, C16, O4, C10, C27, N12, C6, S25, C13, O17, O3, O15, C14


29
C13H13FN2
C 2.508 -0.763 -1.368
C -0.579 0.364 -2.939
C 0.449 -0.235 1.725
F -0.884 0.042 5.598
H 2.937 -0.988 0.723
C -1.748 -0.618 -2.925
H -1.547 1.871 -1.734
H -2.478 -0.345 -3.688
H -1.413 -1.636 -3.122
C -0.634 0.587 2.045
N 1.639 -0.421 -2.322
H -1.113 1.144 1.254
C 1.065 -0.968 2.741
N 0.038 0.039 -0.624
H -0.069 0.305 -3.901
C -1.067 1.792 -2.709
C -1.087 0.690 3.352
C -0.448 -0.049 4.333
C 0.619 -0.882 4.053
H 3.492 -1.070 -1.703
H 1.886 -1.633 2.512
C 2.200 -0.728 -0.020
C 0.911 -0.317 0.324
C 0.435 -0.028 -1.898
H -2.240 -0.599 -1.954
H 1.079 -1.450 4.849
H -1.792 2.070 -3.474
H -1.918 1.326 3.616
H -0.242 2.503 -2.744

Bonds of each atom but hydrogen, with their lengths:
C1: N11 1.335, H20 1.084, C22 1.383
C2: C6 1.527, H15 1.090, C16 1.527, C24 1.505
C3: C10 1.397, C13 1.396, C23 1.477
F4: C18 1.341
C6: C2 1.527, H8 1.091, H9 1.090, H25 1.089
C10: C3 1.397, H12 1.080, C17 1.387
N11: C1 1.335, C24 1.336
C13: C3 1.396, C19 1.388, H21 1.081
N14: C23 1.337, C24 1.336
C16: C2 1.527, H7 1.090, H27 1.090, H29 1.090
C17: C10 1.387, C18 1.384, H28 1.079
C18: F4 1.341, C17 1.384, C19 1.382
C19: C13 1.388, C18 1.382, H26 1.081
C22: C1 1.383, H5 1.078, C23 1.396
C23: C3 1.477, N14 1.337, C22 1.396
C24: C2 1.505, N11 1.336, N14 1.336

Aromatic bonds: C1:N11, C1:C22, C3:C10, C3:C13, C10:C17, N11:C24, C13:C19, N14:C23, N14:C24, C17:C18, C18:C19, C22:C23

SMILES: CC(C)c1nccc(-c2ccc(F)cc2)n1

Atoms in the order of the SMILES: C16, C2, C6, C24, N11, C1, C22, C23, C3, C13, C19, C18, F4, C17, C10, N14


20
C10H9N
H 0.771 -1.052 2.267
C 1.832 2.112 -1.268
C 0.511 0.356 -0.306
H 2.428 0.048 -1.236
C 1.665 0.764 -0.961
C -1.012 -1.636 -0.558
H -1.545 -2.237 2.663
C 0.259 -1.091 0.041
N 0.942 3.057 -0.969
C 0.051 -1.333 1.514
C -1.800 -2.122 0.416
H 1.111 -1.684 -0.309
C -1.136 -1.934 1.711
H -1.222 -1.615 -1.616
C -0.425 1.339 0.014
H -1.341 1.077 0.525
H -0.882 3.431 -0.098
C -0.166 2.656 -0.335
H -2.767 -2.581 0.282
H 2.725 2.445 -1.781

Bonds of each atom but hydrogen, with their lengths:
C2: C5 1.393, N9 1.332, H20 1.082
C3: C5 1.388, C8 1.509, C15 1.395
C5: C2 1.393, C3 1.388, H4 1.082
C6: C8 1.507, C11 1.344, H14 1.079
C8: C3 1.509, C6 1.507, C10 1.507, H12 1.095
N9: C2 1.332, C18 1.338
C10: H1 1.079, C8 1.507, C13 1.345
C11: C6 1.344, C13 1.467, H19 1.079
C13: H7 1.080, C10 1.345, C11 1.467
C15: C3 1.395, H16 1.081, C18 1.387
C18: N9 1.338, C15 1.387, H17 1.081

Double bonds: C6=C11, C10=C13
Aromatic bonds: C2:C5, C2:N9, C3:C5, C3:C15, N9:C18, C15:C18

SMILES: C1=CC(c2ccncc2)C=C1

Atoms in the order of the SMILES: C11, C6, C8, C3, C15, C18, N9, C2, C5, C10, C13


22
C9H9F2NO
C 0.650 0.721 -1.792
H -1.279 3.407 -2.529
C -0.453 -1.794 2.219
C 0.646 -0.773 0.205
H -1.360 0.902 0.935
H 2.055 -3.338 -0.323
H -2.237 2.820 -0.324
C -0.922 1.158 -0.018
F -1.699 -1.375 1.862
C 0.116 0.386 -0.542
C 0.148 1.801 -2.502
C 0.587 -0.826 1.708
H 1.552 -1.159 2.084
H 0.367 0.155 2.122
N 1.182 -1.707 -0.495
H -0.323 -2.811 1.859
H 1.459 0.128 -2.191
O 1.675 -2.737 0.321
C -0.892 2.563 -1.976
F -0.418 -1.808 3.577
C -1.426 2.237 -0.736
H 0.572 2.054 -3.463

Bonds of each atom but hydrogen, with their lengths:
C1: C10 1.400, C11 1.387, H17 1.080
C3: F9 1.362, C12 1.510, H16 1.087, F20 1.359
C4: C10 1.477, C12 1.505, N15 1.284
C8: H5 1.080, C10 1.396, C21 1.391
F9: C3 1.362
C10: C1 1.400, C4 1.477, C8 1.396
C11: C1 1.387, C19 1.392, H22 1.080
C12: C3 1.510, C4 1.505, H13 1.088, H14 1.087
N15: C4 1.284, O18 1.403
O18: H6 0.959, N15 1.403
C19: H2 1.081, C11 1.392, C21 1.389
F20: C3 1.359
C21: H7 1.080, C8 1.391, C19 1.389

Double bond: C4=N15
Aromatic bonds: C1:C10, C1:C11, C8:C10, C8:C21, C11:C19, C19:C21

SMILES: O/N=C(\CC(F)F)c1ccccc1

Atoms in the order of the SMILES: O18, N15, C4, C12, C3, F20, F9, C10, C8, C21, C19, C11, C1


29
C12H12ClNO3
H 4.583 -2.519 -0.120
C 2.708 -1.468 -0.222
C -2.261 2.422 1.724
H 3.011 -0.665 0.434
H -0.947 2.892 3.384
H -2.659 3.320 3.603
C 1.415 -1.449 -0.751
N -1.190 2.393 0.899
O 1.007 0.696 0.127
H -2.808 0.457 -0.871
C 0.529 -0.306 -0.390
H -2.159 1.635 3.685
H -3.076 2.880 -0.572
C 1.015 -2.474 -1.609
Cl 4.255 -4.785 -1.786
C -0.922 -0.424 -0.654
C -1.358 2.075 -0.514
C -1.755 0.627 -0.687
H -0.397 2.251 -0.987
H -1.325 -1.413 -0.816
O -3.407 2.324 1.294
H -0.264 2.283 1.273
H 1.590 -4.293 -2.609
C 1.888 -3.503 -1.936
O -2.281 2.925 -1.122
H 0.029 -2.469 -2.049
C 3.584 -2.495 -0.530
C 3.165 -3.505 -1.389
C -1.972 2.587 3.191

Bonds of each atom but hydrogen, with their lengths:
C2: H4 1.080, C7 1.397, C27 1.385
C3: N8 1.352, O21 1.228, C29 1.504
C7: C2 1.397, C11 1.491, C14 1.395
N8: C3 1.352, C17 1.458, H22 1.005
O9: C11 1.225
C11: C7 1.491, O9 1.225, C16 1.480
C14: C7 1.395, C24 1.388, H26 1.080
Cl15: C28 1.727
C16: C11 1.480, C18 1.341, H20 1.080
C17: N8 1.458, C18 1.511, H19 1.085, O25 1.394
C18: H10 1.082, C16 1.341, C17 1.511
O21: C3 1.228
C24: C14 1.388, H23 1.080, C28 1.389
O25: H13 0.968, C17 1.394
C27: H1 1.080, C2 1.385, C28 1.391
C28: Cl15 1.727, C24 1.389, C27 1.391
C29: C3 1.504, H5 1.087, H6 1.086, H12 1.089

Double bonds: C3=O21, O9=C11, C16=C18
Aromatic bonds: C2:C7, C2:C27, C7:C14, C14:C24, C24:C28, C27:C28

SMILES: CC(=O)N[C@H](O)/C=C\C(=O)c1ccc(Cl)cc1

Atoms in the order of the SMILES: C29, C3, O21, N8, C17, O25, C18, C16, C11, O9, C7, C2, C27, C28, Cl15, C24, C14